**Bonds broken and formed (computed, isolated molecules, 298.15 K, bond dissociation enthalpies in kJ/mol, from a machine-learned potential, ±2 kJ/mol)**

CCc1ccc(C=O)nn1 + chloromethane (CCl) -> methane (C) + O=Cc1ccc(CCCl)nn1; broken H-C in CCc1ccc(C=O)nn1 426.6, C-Cl in chloromethane (CCl) 349.7; formed H-C in methane (C) 438.0, C-Cl in O=Cc1ccc(CCCl)nn1 357.4; ΔH 776.3 - 795.4 = -19.1 kJ/mol

CCc1ccc(N)nn1 + chloromethane (CCl) -> methane (C) + CCc1cc(Cl)c(N)nn1; broken H-C in CCc1ccc(N)nn1 461.7, C-Cl in chloromethane (CCl) 349.7; formed H-C in methane (C) 438.0, C-Cl in CCc1cc(Cl)c(N)nn1 397.1; ΔH 811.4 - 835.1 = -23.7 kJ/mol